Proton affinities (computed, isolated molecules, 298.15 K, ±0.03 eV)

NC(=O)c1cc(CO)ccc1C(F)(F)F:

ion formed: atom; proton affinity (eV)
NC(=[OH+])c1cc(CO)ccc1C(F)(F)F: O; 9.093
NC(=O)c1cc(C[OH2+])ccc1C(F)(F)F: O; 8.030

NC(=O)c1ccc(Br)c(C2CC2)c1:

NC(=[OH+])c1ccc(Br)c(C2CC2)c1: O; 9.241